Computed isomers (gas phase, 298.15 K)

**C16H25N3O2S (±1.3 kJ/mol)**

isomer	ΔH relative to the lowest isomer listed (kJ/mol)
CCOCC[C@H]1[C@@H](C=O)Cc2c(C)cnnc2SC[C@H]1NC	0
CCOCC[C@H]1[C@H](NC)CSc2nncc(C)c2C[C@H]1C=O	19
CCOCC[C@@H]1[C@H](NC)CSc2nncc(C)c2C[C@H]1C=O	19
CCOCC[C@H]1[C@H](C=O)Cc2c(C)cnnc2SC[C@@H]1NC	27

**C6H10NP (±0.8 kJ/mol)**

isomer	ΔH relative to the lowest isomer listed (kJ/mol)
CP(C)[C@H]1C[C@@H]1C#N	0
CP(C)[C@H]1C[C@H]1C#N	5

**C15H30N4O2 (±4 kJ/mol)**

isomer	ΔH relative to the lowest isomer listed (kJ/mol)
C[C@H]1CC[C@H](N[C@@]2(CO)NC[C@H]3NCC[C@@H]3[C@H]2CN)[C@@H]1O	0
CN[C@H]1C[C@H]2O[C@H](CC[C@@H]3CNC[C@@H](NO)C3)CC[C@H]2N1	154
CO[C@H]1CCC[C@H]1N(C)[C@@H]1[C@H](/C=N/O)[C@H](C)CC[C@H]1NN	281

**C9H9N3O2 (±1 kJ/mol)**

isomer	ΔH relative to the lowest isomer listed (kJ/mol)
C=Cc1cccnc1C(/C=N/O)=N\O	0
C=Cc1cccnc1C(/C=N/O)=N/O	5
C=Cc1cccnc1C(/C=N\O)=N/O	10
C=Cc1cccnc1C(/C=N\O)=N\O	11